Reaction thermochemistry, computed (gas phase, 298.15 K, ±0.9 kcal/mol)

{"reaction": "CC(=O)OCOc1cccc(C(=O)O)c1 + ClCl -> CC(=O)OC(Cl)Oc1cccc(C(=O)O)c1 + Cl", "type": "chlorination of a saturated carbon", "delta_h_kcal_per_mol": -27.6}
{"reaction": "CC(=O)OCOc1cccc(C(=O)O)c1 + ClCl -> CC(=O)OCOc1cc(C(=O)O)ccc1Cl + Cl", "type": "chlorination of the aromatic ring", "delta_h_kcal_per_mol": -26.9}
{"reaction": "CC(=O)OCOc1cccc(C(=O)O)c1 + CN -> CNC(=O)c1cccc(OCOC(C)=O)c1 + O", "type": "condensation of the acid with methylamine", "delta_h_kcal_per_mol": -5.4}
{"reaction": "CC(=O)OCOc1cccc(C(=O)O)c1 + CO -> COC(=O)c1cccc(OCOC(C)=O)c1 + O", "type": "esterification with methanol", "delta_h_kcal_per_mol": -5.0}